## Enthalpies of isomers (calculated, isolated molecules, 298.15 K, ±0.6 kcal/mol)

### C14H18N3O4PS2

| isomer | ΔH relative to the lowest isomer listed (kcal/mol) |
| --- | --- |
| CP(C)[C@@H]1S[C@@H](NOC(=O)Nc2ccc3csnc3c2)OC[C@@H]1O | 0.0 |
| CP(C)[C@@H]1S[C@H](NOC(=O)Nc2ccc3csnc3c2)OC[C@@H]1O | 1.9 |
| CP(C)[C@@H]1S[C@@H](NOC(=O)Nc2ccc3csnc3c2)OC[C@H]1O | 2.8 |
| CP(C)[C@@H]1S[C@H](NOC(=O)Nc2ccc3csnc3c2)OC[C@H]1O | 3.2 |

### C12H12N2O

| isomer | ΔH relative to the lowest isomer listed (kcal/mol) |
| --- | --- |
| NC(=O)c1ccc2c(C3CC3)c[nH]c2c1 | 0.0 |
| CC(=O)N/C=C\c1cccc(CC#N)c1 | 0.5 |
| C=C[C@@H](OC(C)=N)c1ccc(C#N)cc1 | 22.5 |
| C=C(C)c1cc(Oc2ccccc2)[nH]n1 | 31.0 |
| CC#C[C@@](O)(C#N)Cc1ccc(N)cc1 | 45.5 |
| C#C[C@@](N)(C#N)Cc1ccc(OC)cc1 | 60.8 |

### C13H22Si

| isomer | ΔH relative to the lowest isomer listed (kcal/mol) |
| --- | --- |
| CC(C)(C[Si](C)(C)C)c1ccccc1 | 0.0 |
| CC(C)(C)C[Si](C)(C)c1ccccc1 | 1.8 |
| CC(C)(C)c1ccccc1[Si](C)(C)C | 7.5 |

### C8H8N2O

| isomer | ΔH relative to the lowest isomer listed (kcal/mol) |
| --- | --- |
| C=Cc1cc(C(N)=O)ccn1 | 0.0 |
| CNc1ccc(C#N)cc1O | 5.5 |
| CC(=O)Cc1ccc(C#N)[nH]1 | 6.0 |
| C=Cc1cnc(C(C)=O)cn1 | 17.5 |
| N#CCC/N=C/c1ccco1 | 32.3 |
| C#CN1CC[C@@H](C#N)CC1=O | 45.5 |
| CC#C[C@@H]1C(=O)N[C@@H]1CC#N | 48.0 |
| C1=CN(c2ccco2)C=CN1 | 49.2 |